**Calculated effects of one substituent (gas phase, 298.15 K, ±0.5 kcal/mol)**

Bond dissociation enthalpy:

substituent      molecule              product                       bond dissociation enthalpy (kcal/mol)
benzyl           CC(C#N)CCc1ccccc1     C[C](C#N)CCc1ccccc1 + [H]     90.2
ethyl            CCCC(C)C#N            CCC[C](C)C#N + [H]            90.1
carboxymethyl    CC(C#N)CCC(=O)O       C[C](C#N)CCC(=O)O + [H]       90.4
formyl           CC(C#N)CC=O           C[C](C#N)CC=O + [H]           90.9
methoxycarbonyl  COC(=O)CC(C)C#N       COC(=O)C[C](C)C#N + [H]       91.6
acetoxy          CC(=O)OCC(C)C#N       C[C](C#N)COC(C)=O + [H]       91.9
aminomethyl      CC(C#N)CCN            C[C](C#N)CCN + [H]            90.1
H                CC(C)C#N              C[C](C)C#N + [H]              89.7
bromo            CC(C#N)CBr            C[C](C#N)CBr + [H]            89.0
nitro            CC(C#N)C[N+](=O)[O-]  C[C](C#N)C[N+](=O)[O-] + [H]  91.7
cyano            CC(C#N)CC#N           C[C](C#N)CC#N + [H]           91.5
2-oxopropyl      CC(=O)CCC(C)C#N       C[C](C#N)CCC(C)=O + [H]       90.9
4-fluorophenyl   CC(C#N)Cc1ccc(F)cc1   C[C](C#N)Cc1ccc(F)cc1 + [H]   90.2
chloromethyl     CC(C#N)CCCl           C[C](C#N)CCCl + [H]           91.5
allyl            C=CCCC(C)C#N          C=CCC[C](C)C#N + [H]          90.6

substituent    molecule                      product                               bond dissociation enthalpy (kcal/mol)
formyl         O=Cc1ccc2cccc(-c3ccccc3)c2c1  O=Cc1[c]cc2cccc(-c3ccccc3)c2c1 + [H]  114.5
methyl         Cc1ccc2cccc(-c3ccccc3)c2c1    Cc1[c]cc2cccc(-c3ccccc3)c2c1 + [H]    112.0
methylthio     CSc1ccc2cccc(-c3ccccc3)c2c1   CSc1[c]cc2cccc(-c3ccccc3)c2c1 + [H]   113.4
H              c1ccc(-c2cccc3ccccc23)cc1     [c]1ccc2c(-c3ccccc3)cccc2c1 + [H]     112.8
methoxy        COc1ccc2cccc(-c3ccccc3)c2c1   COc1[c]cc2cccc(-c3ccccc3)c2c1 + [H]   114.7
mercapto       Sc1ccc2cccc(-c3ccccc3)c2c1    Sc1[c]cc2cccc(-c3ccccc3)c2c1 + [H]    113.1
aminomethyl    NCc1ccc2cccc(-c3ccccc3)c2c1   NCc1[c]cc2cccc(-c3ccccc3)c2c1 + [H]   113.0
cyano          N#Cc1ccc2cccc(-c3ccccc3)c2c1  N#Cc1[c]cc2cccc(-c3ccccc3)c2c1 + [H]  114.6
hydroxy        Oc1ccc2cccc(-c3ccccc3)c2c1    Oc1[c]cc2cccc(-c3ccccc3)c2c1 + [H]    114.5
bromo          Brc1ccc2cccc(-c3ccccc3)c2c1   Brc1[c]cc2cccc(-c3ccccc3)c2c1 + [H]   113.6
vinyl          C=Cc1ccc2cccc(-c3ccccc3)c2c1  C=Cc1[c]cc2cccc(-c3ccccc3)c2c1 + [H]  112.2
hydroxymethyl  OCc1ccc2cccc(-c3ccccc3)c2c1   OCc1[c]cc2cccc(-c3ccccc3)c2c1 + [H]   113.2
chloro         Clc1ccc2cccc(-c3ccccc3)c2c1   Clc1[c]cc2cccc(-c3ccccc3)c2c1 + [H]   114.5
fluoro         Fc1ccc2cccc(-c3ccccc3)c2c1    Fc1[c]cc2cccc(-c3ccccc3)c2c1 + [H]    115.1
ethyl          CCc1ccc2cccc(-c3ccccc3)c2c1   CCc1[c]cc2cccc(-c3ccccc3)c2c1 + [H]   112.5
ethynyl        C#Cc1ccc2cccc(-c3ccccc3)c2c1  C#Cc1[c]cc2cccc(-c3ccccc3)c2c1 + [H]  114.1
amino          Nc1ccc2cccc(-c3ccccc3)c2c1    Nc1[c]cc2cccc(-c3ccccc3)c2c1 + [H]    113.1

Proton affinity:

substituent      molecule                      product                           proton affinity (kcal/mol)
chloro           CCCC(=O)c1cccc(Cl)c1          CCCC(=[OH+])c1cccc(Cl)c1          203.8
cyclopropyl      CCCC(=O)c1cccc(C2CC2)c1       CCCC(=[OH+])c1cccc(C2CC2)c1       209.0
ethynyl          C#Cc1cccc(C(=O)CCC)c1         C#Cc1cccc(C(=[OH+])CCC)c1         206.0
acetoxy          CCCC(=O)c1cccc(OC(C)=O)c1     CCCC(=[OH+])c1cccc(OC(C)=O)c1     208.4
methoxycarbonyl  CCCC(=O)c1cccc(C(=O)OC)c1     CCCC(=[OH+])c1cccc(C(=O)OC)c1     206.7
bromo            CCCC(=O)c1cccc(Br)c1          CCCC(=[OH+])c1cccc(Br)c1          204.6
formyl           CCCC(=O)c1cccc(C=O)c1         CCCC(=[OH+])c1cccc(C=O)c1         203.5
methoxy          CCCC(=O)c1cccc(OC)c1          CCCC(=[OH+])c1cccc(OC)c1          209.2
hydroxymethyl    CCCC(=O)c1cccc(CO)c1          CCCC(=[OH+])c1cccc(CO)c1          210.8
ethyl            CCCC(=O)c1cccc(CC)c1          CCCC(=[OH+])c1cccc(CC)c1          210.5
carboxy          CCCC(=O)c1cccc(C(=O)O)c1      CCCC(=[OH+])c1cccc(C(=O)O)c1      205.5
cyano            CCCC(=O)c1cccc(C#N)c1         CCCC(=[OH+])c1cccc(C#N)c1         199.3
methylsulfonyl   CCCC(=O)c1cccc(S(C)(=O)=O)c1  CCCC(=[OH+])c1cccc(S(C)(=O)=O)c1  201.9
H                CCCC(=O)c1ccccc1              CCCC(=[OH+])c1ccccc1              208.2
methyl           CCCC(=O)c1cccc(C)c1           CCCC(=[OH+])c1cccc(C)c1           209.5
trifluoromethyl  CCCC(=O)c1cccc(C(F)(F)F)c1    CCCC(=[OH+])c1cccc(C(F)(F)F)c1    201.4
methylthio       CCCC(=O)c1cccc(SC)c1          CCCC(=[OH+])c1cccc(SC)c1          207.0
amino            CCCC(=O)c1cccc(N)c1           CCCC(=[OH+])c1cccc(N)c1           211.1
tert-butyl       CCCC(=O)c1cccc(C(C)(C)C)c1    CCCC(=[OH+])c1cccc(C(C)(C)C)c1    211.0
benzyl           CCCC(=O)c1cccc(Cc2ccccc2)c1   CCCC(=[OH+])c1cccc(Cc2ccccc2)c1   212.0